## Geometry and vibrations, calculated (isolated molecules, Å, at the energy minimum)

### COc1ccc(CC(=O)O/N=C\O)cc1, C10H11NO4

26
COc1ccc(CC(=O)O/N=C\O)cc1 C10H11NO4
H -1.2381 2.3641 -1.3879
H -0.6725 0.1112 -2.2565
H -3.3701 -2.5313 -1.2428
H 1.5850 1.8298 1.7871
C 1.4064 0.2113 0.3988
H -2.0594 -3.8731 0.8562
H 0.6165 -1.8646 -2.1856
O -0.2621 3.4832 0.6478
C 0.8506 -2.7171 -0.2338
C 1.1544 -1.6628 -1.2648
C -2.5426 -2.8806 -0.6462
N -1.3660 -2.5407 -1.0105
C -0.1716 0.4936 -1.3777
O 1.6511 -3.2052 0.5095
H 1.4341 4.1097 1.6668
C -0.4979 1.7493 -0.8962
O -0.4523 -3.1257 -0.0889
C 1.0854 1.4715 0.9007
C 0.7887 -0.2922 -0.7391
H 0.1621 3.3784 2.6767
C 0.1286 2.2439 0.2487
O -2.8778 -3.6284 0.4018
H -0.0829 4.9867 1.9623
C 0.3565 4.0073 1.8063
H 2.2251 -1.7315 -1.4449
H 2.1489 -0.3868 0.9121

Frequencies (harmonic, cm-1): 18, 33, 63, 64, 100, 121, 147, 185, 222, 257, 290, 333, 383, 423, 428, 494, 514, 525, 530, 548, 643, 646, 667, 715, 745, 798, 827, 838, 865, 909, 940, 950, 967, 977, 992, 1033, 1082, 1125, 1150, 1167, 1183, 1198, 1213, 1225, 1274, 1293, 1321, 1331, 1336, 1360, 1397, 1457, 1476, 1480, 1507, 1518, 1555, 1631, 1664, 1713, 1827, 3022, 3088, 3090, 3155, 3158, 3176, 3186, 3206, 3221, 3246, 3738
Zero-point energy: 5.515 eV
Entropy at 298.15 K (vibrations below 60 cm^-1 counted as 60): 500.3 J/(mol K)
Rotational constants (GHz): 1.025, 0.312, 0.278

### CP(C)/C=N/OC(=O)CBr, C5H9BrNO2P

19
CP(C)/C=N/OC(=O)CBr C5H9BrNO2P
C -1.8543 -2.3992 0.1642
H 0.1823 1.4780 -1.0911
H 2.6515 0.6496 -0.7292
C 2.8111 1.1385 0.2311
H 3.3060 2.0952 0.0700
O -0.7649 -1.9461 0.8422
C -2.5460 -1.4606 -0.7890
O -2.2115 -3.5256 0.3517
Br -1.4797 -1.2573 -2.3971
H 0.6092 3.1037 -0.4950
H 1.2179 -1.0312 1.6593
H -0.8147 2.2756 0.1382
P 1.2348 1.4455 1.1259
H 3.4669 0.5237 0.8462
H -2.6804 -0.4685 -0.3787
C 0.6348 -0.2690 1.1441
H -3.4794 -1.9188 -1.0881
N -0.4858 -0.5648 0.6149
C 0.2024 2.1312 -0.2197

Frequencies (harmonic, cm-1): 24, 44, 74, 104, 124, 152, 190, 201, 211, 234, 254, 315, 389, 402, 495, 551, 619, 684, 734, 766, 780, 832, 866, 899, 914, 923, 962, 968, 980, 1130, 1246, 1281, 1320, 1328, 1340, 1459, 1463, 1465, 1478, 1479, 1627, 1824, 3035, 3040, 3106, 3128, 3131, 3131, 3136, 3140, 3216
Zero-point energy: 3.793 eV
Entropy at 298.15 K (vibrations below 60 cm^-1 counted as 60): 474.1 J/(mol K)
Rotational constants (GHz): 1.167, 0.435, 0.351

### CP(C)/C=N\OC(=O)CBr, C5H9BrNO2P

19
CP(C)/C=N\OC(=O)CBr C5H9BrNO2P
N -0.3524 0.5250 1.6562
O -2.0867 -1.1789 2.6780
C -2.7893 -1.9253 0.5112
H 1.9978 3.2200 -0.6420
P 0.5732 1.2652 -0.8867
O -1.1394 -0.3002 0.8007
C 0.4413 1.2198 0.9349
C 1.1932 -0.4324 -1.2190
C -1.9819 -1.1149 1.4920
H 2.0247 -0.6994 -0.5681
H 1.5278 -0.4632 -2.2557
H 0.3888 -1.1522 -1.0928
H -3.5753 -2.4472 1.0408
Br -1.6670 -3.2695 -0.3241
H 2.4791 2.2304 -2.0143
H 1.0485 1.8969 1.5293
C 2.1553 2.1953 -0.9751
H -3.1806 -1.3070 -0.2889
H 2.9429 1.7377 -0.3765

Frequencies (harmonic, cm-1): 25, 40, 48, 81, 109, 166, 184, 196, 211, 223, 249, 267, 393, 504, 546, 572, 674, 685, 726, 736, 769, 838, 869, 880, 908, 924, 939, 976, 994, 1118, 1234, 1264, 1305, 1320, 1337, 1467, 1469, 1471, 1480, 1486, 1629, 1840, 3034, 3040, 3122, 3123, 3124, 3130, 3138, 3155, 3206
Zero-point energy: 3.795 eV
Entropy at 298.15 K (vibrations below 60 cm^-1 counted as 60): 478.2 J/(mol K)
Rotational constants (GHz): 1.309, 0.412, 0.329